**Conformers (calculated, gas phase, atoms numbered as in the SMILES, hydrogens last, machine-learned potential, ±0.4 kJ/mol)**

**CC(=O)Nc1ccc(CO)nc1**

{"conformer": "1", "shape": "C1-C2-N4-C5 178°; C2-N4-C5-C6 2°; C7-C8-C9-O10 -180°; C8-C9-O10-H21 -1°; hydrogen bond O10-H···N11 1.98 Å", "delta_e_kj_per_mol": 0.00}
{"conformer": "2", "shape": "C1-C2-N4-C5 178°; C2-N4-C5-C6 -178°; C7-C8-C9-O10 -179°; C8-C9-O10-H21 -1°; hydrogen bond O10-H···N11 1.98 Å", "delta_e_kj_per_mol": 4.28}
{"conformer": "3", "shape": "C1-C2-N4-C5 -180°; C2-N4-C5-C6 3°; C7-C8-C9-O10 2°; C8-C9-O10-H21 -178°", "delta_e_kj_per_mol": 8.43}
{"conformer": "4", "shape": "C1-C2-N4-C5 -177°; C2-N4-C5-C6 -4°; C7-C8-C9-O10 1°; C8-C9-O10-H21 180°", "delta_e_kj_per_mol": 8.58}
{"conformer": "5", "shape": "C1-C2-N4-C5 177°; C2-N4-C5-C6 179°; C7-C8-C9-O10 -1°; C8-C9-O10-H21 -178°", "delta_e_kj_per_mol": 12.45}

**COC(=O)CNC(=O)[C@H](N)Cc1ccccc1**

{"conformer": "1", "shape": "C1-O2-C3-O4 0°; O2-C3-C5-N6 177°; C3-C5-N6-C7 180°; C5-N6-C7-O8 0°; N6-C7-C9-N10 -9°", "delta_e_kj_per_mol": 0.00}
{"conformer": "2", "shape": "C1-O2-C3-O4 1°; O2-C3-C5-N6 173°; C3-C5-N6-C7 -76°; C5-N6-C7-O8 -14°; N6-C7-C9-N10 14°", "delta_e_kj_per_mol": 1.26}
{"conformer": "3", "shape": "C1-O2-C3-O4 -1°; O2-C3-C5-N6 -171°; C3-C5-N6-C7 76°; C5-N6-C7-O8 11°; N6-C7-C9-N10 -8°", "delta_e_kj_per_mol": 1.59}
{"conformer": "4", "shape": "C1-O2-C3-O4 0°; O2-C3-C5-N6 -179°; C3-C5-N6-C7 -174°; C5-N6-C7-O8 -9°; N6-C7-C9-N10 16°", "delta_e_kj_per_mol": 4.67}
{"conformer": "5", "shape": "C1-O2-C3-O4 -1°; O2-C3-C5-N6 -170°; C3-C5-N6-C7 73°; C5-N6-C7-O8 12°; N6-C7-C9-N10 -12°", "delta_e_kj_per_mol": 5.74}